## Calculated tautomeric equilibria (isolated molecules, 298.15 K, ±0.4 kcal/mol)

{"tautomer_a": "N=C1C=CC(=CCCO)C=C1", "tautomer_b": "Nc1ccc(C=CCO)cc1", "delta_h_a_to_b_kcal_per_mol": -17.1, "delta_g_a_to_b_kcal_per_mol": -17.7, "b_at_equilibrium": ">99"}
{"tautomer_a": "O=C(O)C=CC=C(O)O", "tautomer_b": "O=C(O)C=CCC(=O)O", "delta_h_a_to_b_kcal_per_mol": -17.1, "delta_g_a_to_b_kcal_per_mol": -17.4, "b_at_equilibrium": ">99"}
{"tautomer_a": "O=C(O)CC=C=[N+]([O-])O", "tautomer_b": "O=C(O)C=CC[N+](=O)[O-]", "delta_h_a_to_b_kcal_per_mol": -39.0, "delta_g_a_to_b_kcal_per_mol": -37.9, "b_at_equilibrium": ">99"}
{"tautomer_a": "O=C(O)C=CC=[N+]([O-])O", "tautomer_b": "O=C(O)C=CC[N+](=O)[O-]", "delta_h_a_to_b_kcal_per_mol": -5.0, "delta_g_a_to_b_kcal_per_mol": -5.1, "b_at_equilibrium": ">99"}
{"tautomer_a": "O=[N+]([O-])C=CC=C(O)O", "tautomer_b": "O=C(O)C=CC[N+](=O)[O-]", "delta_h_a_to_b_kcal_per_mol": -17.9, "delta_g_a_to_b_kcal_per_mol": -17.9, "b_at_equilibrium": ">99"}